Vibrations, calculated (gas phase, harmonic):

**CC(=O)N[C@H]1CCC(=O)[C@H](S(C)(=O)=O)C1, C9H15NO4S**

Harmonic vibrations (cm^-1): 43, 50, 58, 70, 82, 91, 140, 171, 187, 212, 222, 268, 284, 316, 351, 358, 400, 407, 429, 457, 492, 499, 537, 600, 636, 661, 702, 754, 768, 792, 818, 892, 936, 970, 973, 982, 987, 1019, 1053, 1060, 1083, 1138, 1141, 1154, 1178, 1207, 1238, 1269, 1280, 1287, 1311, 1338, 1357, 1362, 1365, 1369, 1395, 1405, 1431, 1457, 1463, 1466, 1478, 1497, 1501, 1518, 1557, 1742, 1761, 3041, 3056, 3061, 3064, 3065, 3070, 3088, 3114, 3121, 3125, 3134, 3160, 3172, 3183, 3662
Zero-point energy: 643.5 kJ/mol
Entropy at 298.15 K (vibrations below 60 cm^-1 counted as 60): 533.0 J/(mol K)
Rotational constants (GHz): 1.009, 0.335, 0.291

**CC(=O)N[C@H]1CCC(=O)[C@H]([N+](=O)[O-])C1, C8H12N2O4**

Harmonic vibrations (cm^-1): 16, 34, 42, 58, 74, 92, 125, 198, 230, 286, 303, 339, 359, 390, 398, 446, 484, 530, 556, 620, 632, 650, 736, 767, 775, 847, 888, 927, 950, 974, 1002, 1012, 1046, 1060, 1106, 1140, 1154, 1159, 1215, 1258, 1272, 1280, 1292, 1327, 1341, 1357, 1367, 1394, 1399, 1407, 1424, 1480, 1480, 1482, 1495, 1508, 1543, 1612, 1751, 1784, 3017, 3041, 3055, 3058, 3066, 3093, 3121, 3127, 3134, 3145, 3148, 3651
Zero-point energy: 547.5 kJ/mol
Entropy at 298.15 K (vibrations below 60 cm^-1 counted as 60): 499.9 J/(mol K)
Rotational constants (GHz): 1.179, 0.454, 0.369